**Computed isomers (isolated molecules, 298.15 K)**

C6H11NOS (±0.8 kJ/mol)

{"isomer": "CSC/N=C/CC(C)=O", "enthalpy_above_the_lowest_of_these_kj_per_mol": 0}
{"isomer": "CSC/N=C\\CC(C)=O", "enthalpy_above_the_lowest_of_these_kj_per_mol": 10}

C7H8N2 (±1.7 kJ/mol)

{"isomer": "C#C/C=C/N(C)CC#N", "enthalpy_above_the_lowest_of_these_kj_per_mol": 247}
{"isomer": "N#CC/C=C/CCC#N", "enthalpy_above_the_lowest_of_these_kj_per_mol": 61}
{"isomer": "C=CC/N=C/C=C\\C#N", "enthalpy_above_the_lowest_of_these_kj_per_mol": 156}
{"isomer": "CC#CCC(=N)CC#N", "enthalpy_above_the_lowest_of_these_kj_per_mol": 175}
{"isomer": "C=C/C=C/C=N/CC#N", "enthalpy_above_the_lowest_of_these_kj_per_mol": 146}
{"isomer": "N/C=C/c1ccncc1", "enthalpy_above_the_lowest_of_these_kj_per_mol": 14}
{"isomer": "CC(=N)c1ccncc1", "enthalpy_above_the_lowest_of_these_kj_per_mol": 0}
{"isomer": "C=C(C)/C=C/C=N/C#N", "enthalpy_above_the_lowest_of_these_kj_per_mol": 130}
{"isomer": "C=CC/C=C/C=N/C#N", "enthalpy_above_the_lowest_of_these_kj_per_mol": 162}
{"isomer": "C#CC[C@@H]1N[C@H]1CC#N", "enthalpy_above_the_lowest_of_these_kj_per_mol": 256}
{"isomer": "N=CCc1ccncc1", "enthalpy_above_the_lowest_of_these_kj_per_mol": 23}
{"isomer": "N#C/N=C/C=C/C1CC1", "enthalpy_above_the_lowest_of_these_kj_per_mol": 183}

C5H8ClNO3S (±0.9 kJ/mol)

{"isomer": "CS(=O)(=O)/C=N\\C(=O)CCCl", "enthalpy_above_the_lowest_of_these_kj_per_mol": 0}
{"isomer": "CS(=O)(=O)/C=N/C(=O)CCCl", "enthalpy_above_the_lowest_of_these_kj_per_mol": 4}

C6H13N4OPS (±2 kJ/mol)

{"isomer": "COc1nn([P@@](C)CSC)nc1N", "enthalpy_above_the_lowest_of_these_kj_per_mol": 8}
{"isomer": "CN(C)CC[P@@](C)Oc1nnsn1", "enthalpy_above_the_lowest_of_these_kj_per_mol": 0}

C9H8ClN3O2 (±3 kJ/mol)

{"isomer": "N#C[C@@](N)(CCl)c1ccc([N+](=O)[O-])cc1", "enthalpy_above_the_lowest_of_these_kj_per_mol": 334}
{"isomer": "CC(=O)Nc1[nH]cc2nc(O)c(Cl)cc12", "enthalpy_above_the_lowest_of_these_kj_per_mol": 0}
{"isomer": "Cc1c(NNC=O)cc(Cl)c2conc12", "enthalpy_above_the_lowest_of_these_kj_per_mol": 269}

C10H10FNO2 (±1 kJ/mol)

{"isomer": "COC(=O)C/N=C/c1ccc(F)cc1", "enthalpy_above_the_lowest_of_these_kj_per_mol": 0}
{"isomer": "COC(=O)C/N=C\\c1ccc(F)cc1", "enthalpy_above_the_lowest_of_these_kj_per_mol": 19}

C8H8OS (±0.8 kJ/mol)

{"isomer": "CC(=O)/C=C\\c1cccs1", "enthalpy_above_the_lowest_of_these_kj_per_mol": 18}
{"isomer": "CC(=O)/C=C/c1cccs1", "enthalpy_above_the_lowest_of_these_kj_per_mol": 0}

C12H11N3O3 (±1.2 kJ/mol)

{"isomer": "C#Cc1coc([C@@H](C=O)O[C@]2(C#N)C[C@H]2CN)n1", "enthalpy_above_the_lowest_of_these_kj_per_mol": 0}
{"isomer": "C#Cc1coc([C@@H](C=O)O[C@@]2(C#N)C[C@H]2CN)n1", "enthalpy_above_the_lowest_of_these_kj_per_mol": 7}
{"isomer": "C#Cc1coc([C@@H](C=O)O[C@]2(C#N)C[C@@H]2CN)n1", "enthalpy_above_the_lowest_of_these_kj_per_mol": 9}
{"isomer": "C#Cc1coc([C@@H](C=O)O[C@@]2(C#N)C[C@@H]2CN)n1", "enthalpy_above_the_lowest_of_these_kj_per_mol": 2}